Effects of one substituent, computed (gas phase, 298.15 K, ±0.5 kcal/mol)

Bond dissociation enthalpy

substituent: molecule, product, bond dissociation enthalpy (kcal/mol)
- cyclopropyl: c1ccc(-c2ccc(C3CC3)o2)cc1, [c]1cc(C2CC2)oc1-c1ccccc1 + [H], 119.3
- benzyl: c1ccc(Cc2ccc(-c3ccccc3)o2)cc1, [c]1cc(Cc2ccccc2)oc1-c1ccccc1 + [H], 119.4
- methyl: Cc1ccc(-c2ccccc2)o1, Cc1c[c]c(-c2ccccc2)o1 + [H], 119.4
- acetoxy: CC(=O)Oc1ccc(-c2ccccc2)o1, CC(=O)Oc1c[c]c(-c2ccccc2)o1 + [H], 119.5
- phenyl: c1ccc(-c2ccc(-c3ccccc3)o2)cc1, [c]1cc(-c2ccccc2)oc1-c1ccccc1 + [H], 119.6
- fluoro: Fc1ccc(-c2ccccc2)o1, Fc1c[c]c(-c2ccccc2)o1 + [H], 119.7
- formyl: O=Cc1ccc(-c2ccccc2)o1, O=Cc1c[c]c(-c2ccccc2)o1 + [H], 119.7
- carbamoyl: NC(=O)c1ccc(-c2ccccc2)o1, NC(=O)c1c[c]c(-c2ccccc2)o1 + [H], 119.8
- carboxy: O=C(O)c1ccc(-c2ccccc2)o1, O=C(O)c1c[c]c(-c2ccccc2)o1 + [H], 119.9
- nitro: O=[N+]([O-])c1ccc(-c2ccccc2)o1, O=[N+]([O-])c1c[c]c(-c2ccccc2)o1 + [H], 120.2

Hydration of the carbonyl group with O

substituent: molecule, product, reaction enthalpy (kcal/mol)
- carboxymethyl: COC(=O)CC(=O)CC(=O)O, COC(=O)CC(O)(O)CC(=O)O, -11.3
- H: COC(=O)CC=O, COC(=O)CC(O)O, -11.2
- allyl: C=CCC(=O)CC(=O)OC, C=CCC(O)(O)CC(=O)OC, -10.8
- chloromethyl: COC(=O)CC(=O)CCl, COC(=O)CC(O)(O)CCl, -10.4
- propargyl: C#CCC(=O)CC(=O)OC, C#CCC(O)(O)CC(=O)OC, -9.6
- methyl: COC(=O)CC(C)=O, COC(=O)CC(C)(O)O, -9.6
- 2-hydroxyethyl: COC(=O)CC(=O)CCO, COC(=O)CC(O)(O)CCO, -8.8
- 4-(trifluoromethyl)phenyl: COC(=O)CC(=O)c1ccc(C(F)(F)F)cc1, COC(=O)CC(O)(O)c1ccc(C(F)(F)F)cc1, -8.5
- phenyl: COC(=O)CC(=O)c1ccccc1, COC(=O)CC(O)(O)c1ccccc1, -7.4

Proton affinity

substituent: molecule, product, proton affinity (kcal/mol)
- cyano: CS(=O)(=O)N1CCC(C#N)CC1=O, CS(=O)(=O)N1CCC(C#N)CC1=[OH+], 207.3
- nitro: CS(=O)(=O)N1CCC([N+](=O)[O-])CC1=O, CS(=O)(=O)N1CCC([N+](=O)[O-])CC1=[OH+], 207.6
- fluoro: CS(=O)(=O)N1CCC(F)CC1=O, CS(=O)(=O)N1CCC(F)CC1=[OH+], 209.5
- H: CS(=O)(=O)N1CCCCC1=O, CS(=O)(=O)N1CCCCC1=[OH+], 212.3
- vinyl: C=CC1CCN(S(C)(=O)=O)C(=O)C1, C=CC1CCN(S(C)(=O)=O)C(=[OH+])C1, 212.5
- methyl: CC1CCN(S(C)(=O)=O)C(=O)C1, CC1CCN(S(C)(=O)=O)C(=[OH+])C1, 213.1
- formyl: CS(=O)(=O)N1CCC(C=O)CC1=O, CS(=O)(=O)N1CCC(C=O)CC1=[OH+], 213.7
- carboxy: CS(=O)(=O)N1CCC(C(=O)O)CC1=O, CS(=O)(=O)N1CCC(C(=O)O)CC1=[OH+], 214.3
- amino: CS(=O)(=O)N1CCC(N)CC1=O, CS(=O)(=O)N1CCC(N)CC1=[OH+], 215.2
- methoxycarbonyl: COC(=O)C1CCN(S(C)(=O)=O)C(=O)C1, COC(=O)C1CCN(S(C)(=O)=O)C(=[OH+])C1, 216.2
- dimethylamino: CN(C)C1CCN(S(C)(=O)=O)C(=O)C1, CN(C)C1CCN(S(C)(=O)=O)C(=[OH+])C1, 216.4
- aminomethyl: CS(=O)(=O)N1CCC(CN)CC1=O, CS(=O)(=O)N1CCC(CN)CC1=[OH+], 217.9